Bonds broken and formed (calculated, gas phase, 298.15 K, bond dissociation enthalpies in kcal/mol, machine-learned potential, ±0.5 kcal/mol)

OCCC1=CC1 + hydrogen peroxide (OO) → OCC1=CC1 + OCO; broken C-C in OCCC1=CC1 71.6, O-O in hydrogen peroxide (OO) 50.1; formed C-O in OCC1=CC1 77.3, C-O in OCO 98.7; ΔH 121.7 - 176.0 = -54.3 kcal/mol